## Molecules in contact, calculated (gas phase, best geometry found, against the relaxed molecules far apart, from a machine-learned potential, ±0.1 kcal/mol)

pair: binding energy (kcal/mol)
PCC1CCC1 with ClC(Cl)Cl: 3.8
COC[C@@H](F)Br with Nc1ccccc1: 5.7
N[C@@H](F)C(=O)O with N: 7.3
CC(=C=O)C=O with F: 10.0